Bond dissociation enthalpies (calculated, gas phase, 298.15 K, some bonds left out, ±0.02 eV)

C=CC(OC(=O)CC(=O)O)S(C)(=O)=O

bond: radicals formed | bond dissociation enthalpy (eV)
- C-H: [CH]=CC(OC(=O)CC(=O)O)S(C)(=O)=O + [H] (hydrogen atom) | 4.861
- O-H: C=CC(OC(=O)CC([O])=O)S(C)(=O)=O + [H] (hydrogen atom) | 4.817
- C-H: C=[C]C(OC(=O)CC(=O)O)S(C)(=O)=O + [H] (hydrogen atom) | 4.789
- C-O: C=CC(OC(=O)C[C]=O)S(C)(=O)=O + [OH] (hydroxyl radical) | 4.743
- C-H: [CH2]S(=O)(=O)C(C=C)OC(=O)CC(=O)O + [H] (hydrogen atom) | 4.548
- C-C: [CH]=C (vinyl radical) + CS(=O)(=O)[CH]OC(=O)CC(=O)O | 4.401
- C-H: C=CC(OC(=O)[CH]C(=O)O)S(C)(=O)=O + [H] (hydrogen atom) | 4.169
- C-C: C=CC(O[C]=O)S(C)(=O)=O + [CH2]C(=O)O | 3.868
- C-C: [CH2]C(=O)OC(C=C)S(C)(=O)=O + O=[C]O | 3.761
- C-H: C=C[C](OC(=O)CC(=O)O)S(C)(=O)=O + [H] (hydrogen atom) | 3.742
- C-O: C=C[CH]S(C)(=O)=O + [O]C(=O)CC(=O)O | 3.269
- C-S: C=CC(OC(=O)CC(=O)O)[S](=O)=O + [CH3] (methyl radical) | 3.119
- C-S: C=C[CH]OC(=O)CC(=O)O + C[S](=O)=O | 2.330

c1ccc(C2OC2C2CC2)cc1

- C-H: [c]1ccccc1C1OC1C1CC1 + [H] (hydrogen atom) | 4.921
- C-H: [c]1ccc(C2OC2C2CC2)cc1 + [H] (hydrogen atom) | 4.898
- C-H: [c]1cccc(C2OC2C2CC2)c1 + [H] (hydrogen atom) | 4.882
- C-C: [c]1ccccc1 (phenyl radical) + [CH]1OC1C1CC1 | 4.794
- C-H: [CH]1CC1C1OC1c1ccccc1 + [H] (hydrogen atom) | 4.739
- C-H: c1ccc(C2OC2[C]2CC2)cc1 + [H] (hydrogen atom) | 4.608
- C-C: [CH]1OC1c1ccccc1 + [CH]1CC1 | 4.590
- C-H: c1ccc(C2O[C]2C2CC2)cc1 + [H] (hydrogen atom) | 4.411
- C-H: c1ccc([C]2OC2C2CC2)cc1 + [H] (hydrogen atom) | 4.205

N#CC1CC(=O)N(C(F)(F)F)C1

- C-F: N#CC1CC(=O)N([C](F)F)C1 + [F] (fluorine atom) | 5.427
- C-C: [C]#N + O=C1C[CH]CN1C(F)(F)F | 5.001
- C-N: N#CC1C[N]C(=O)C1 + F[C](F)F | 4.359
- C-H: N#CC1[CH]C(=O)N(C(F)(F)F)C1 + [H] (hydrogen atom) | 4.249
- C-H: N#CC1[CH]N(C(F)(F)F)C(=O)C1 + [H] (hydrogen atom) | 4.182
- C-H: N#C[C]1CC(=O)N(C(F)(F)F)C1 + [H] (hydrogen atom) | 3.918